# Reaction enthalpies from bond strengths (computed, gas phase, 298.15 K, bond dissociation enthalpies in kcal/mol, from a machine-learned potential, ±0.6 kcal/mol)

CSc1cccc2cc(C(=O)O)[nH]c12 + [H][H] -> O + CSc1cccc2cc(C=O)[nH]c12; broken O-C in CSc1cccc2cc(C(=O)O)[nH]c12 110.1, H-H in [H][H] 104.1; formed O-H in O 118.6, C-H in CSc1cccc2cc(C=O)[nH]c12 92.5; ΔH 214.2 - 211.1 = 3.1 kcal/mol

CC(=O)Nc1ncccn1 + Br -> CC(=O)Nc1nccc(Br)n1 + [H][H]; broken C-H in CC(=O)Nc1ncccn1 106.9, Br-H in Br 87.2; formed C-Br in CC(=O)Nc1nccc(Br)n1 77.1, H-H in [H][H] 104.1; ΔH 194.1 - 181.2 = 12.9 kcal/mol